Conformers of C=C(C)C[C@H](OC(C)=O)N(C)C, computed (gas phase, atoms numbered as in the SMILES, hydrogens last, ±0.004 eV)

conformer: shape, energy above the lowest (eV)
1: C1-C2-C4-C5 111°; C2-C4-C5-O6 -67°; C4-C5-O6-C7 108°; C5-O6-C7-C8 -178°; C4-C5-N10-C11 -173°, 0.000
2: C1-C2-C4-C5 -129°; C2-C4-C5-O6 175°; C4-C5-O6-C7 131°; C5-O6-C7-C8 179°; C4-C5-N10-C11 -174°, 0.016
3: C1-C2-C4-C5 -6°; C2-C4-C5-O6 -73°; C4-C5-O6-C7 132°; C5-O6-C7-C8 179°; C4-C5-N10-C11 58°, 0.037
4: C1-C2-C4-C5 93°; C2-C4-C5-O6 -175°; C4-C5-O6-C7 85°; C5-O6-C7-C8 178°; C4-C5-N10-C11 -169°, 0.042
5: C1-C2-C4-C5 -95°; C2-C4-C5-O6 -72°; C4-C5-O6-C7 134°; C5-O6-C7-C8 178°; C4-C5-N10-C11 -173°, 0.076